## Computed enthalpies of isomers (gas phase, 298.15 K)

### C8H14O2Si (±0.5 kcal/mol)

isomer,enthalpy above the lowest of these (kcal/mol)
O=C([SiH3])CCC(=O)C1CCC1,70.2
C=CCC(=O)C(=O)[Si](C)(C)C,40.8
CC(C)[SiH2]OCc1ccco1,32.2
Cc1coc(O[Si](C)(C)C)c1,0.0
C=CC(=O)CC(=O)[Si](C)(C)C,36.1
C=C(C)C(=O)C(=O)[Si](C)(C)C,37.2
C[Si](C)(C)C(=O)C(=O)C1CC1,43.0
C#C[C@@H](C[Si](C)(C)C)C(=O)O,40.3
C[Si](C)(C)c1ccc(CO)o1,28.4

### C8H8F3N3O2S (±0.7 kcal/mol)

isomer,enthalpy above the lowest of these (kcal/mol)
CS(=O)(=O)[C@@H]1CCc2nnc(C(F)(F)F)nc21,7.7
O=C(Cc1n[nH]c(OC(F)(F)F)n1)C1CSC1,0.0

### C11H12Cl2 (±0.6 kcal/mol)

isomer,enthalpy above the lowest of these (kcal/mol)
Clc1ccc([C@@H]2CC[C@H](Cl)C2)cc1,0.0
C=C(C)C[C@@H](Cl)c1ccc(Cl)cc1,13.6

### C15H19F3N2O4 (±0.3 kcal/mol)

isomer,enthalpy above the lowest of these (kcal/mol)
CNc1ccc(OC(F)(F)F)c(NC(C)=O)c1OC[C@@H]1C[C@@H]1CO,0.0
CNc1ccc(OC(F)(F)F)c(NC(C)=O)c1OC[C@@H]1C[C@H]1CO,2.1